Calculated bond strengths (isolated molecules, 298.15 K, some bonds left out, ±0.4 kcal/mol)

OCN1CCC(F)CC1

bond	radicals formed	bond dissociation enthalpy (kcal/mol)
C-F	OCN1CC[CH]CC1 + [F]	115.3
O-H	[O]CN1CCC(F)CC1 + [H]	105.1
C-H	OCN1C[CH]C(F)CC1 + [H]	101.4
C-H	OCN1CC[C](F)CC1 + [H]	98.6
C-H	O[CH]N1CCC(F)CC1 + [H]	95.2
C-H	OCN1[CH]CC(F)CC1 + [H]	93.5
C-O	[OH] + [CH2]N1CCC(F)CC1	90.6
C-N	[CH2]O + FC1CC[N]CC1	82.4

ClC1C2CC12

bond	radicals formed	bond dissociation enthalpy (kcal/mol)
C-H	ClC1[C]2CC21 + [H]	112.2
C-H	Cl[C]1C2CC12 + [H]	105.6
C-H	ClC1C2[CH]C12 + [H]	102.8
C-Cl	[Cl] + [CH]1C2CC12	86.4

C=CCOCOC(C)=O

bond	radicals formed	bond dissociation enthalpy (kcal/mol)
C-H	[CH]=CCOCOC(C)=O + [H]	111.0
C-H	C=[C]COCOC(C)=O + [H]	108.1
C-H	[CH2]C(=O)OCOCC=C + [H]	98.1
C-H	C=CCO[CH]OC(C)=O + [H]	97.9
C-C	[CH]=C + [CH2]OCOC(C)=O	97.5
C-O	C=CCOC[O] + C[C]=O	96.0
C-C	C=CCOCO[C]=O + [CH3]	92.5
C-O	[CH2]OCC=C + CC([O])=O	88.9
C-O	C=CC[O] + [CH2]OC(C)=O	88.7
C-H	C=C[CH]OCOC(C)=O + [H]	80.9
C-O	[CH2]C=C + CC(=O)OC[O]	69.0

CC(C)C=CP

bond	radicals formed	bond dissociation enthalpy (kcal/mol)
C-H	CC(C)[C]=CP + [H]	106.7
C-H	CC(C)C=[C]P + [H]	102.7
C-H	[CH2]C(C)C=CP + [H]	101.9
C-C	C[CH]C + [CH]=CP	97.6
C-P	[CH]=CC(C)C + [PH2]	81.6
C-H	C[C](C)C=CP + [H]	81.5
P-H	CC(C)C=C[PH] + [H]	75.5
C-C	[CH3] + C[CH]C=CP	73.1

OC1Cc2nn[nH]c21

bond	radicals formed	bond dissociation enthalpy (kcal/mol)
O-H	[O]C1Cc2nn[nH]c21 + [H]	105.2
N-H	OC1CC2=C1[N]N=N2 + [H]	104.0
C-H	OC1[CH]c2nn[nH]c21 + [H]	95.9
C-H	O[C]1Cc2nn[nH]c21 + [H]	92.0
C-O	[OH] + [CH]1Cc2nn[nH]c21	89.5

Cc1nncn1C(N)=O

bond	radicals formed	bond dissociation enthalpy (kcal/mol)
C-H	Cc1nn[c]n1C(N)=O + [H]	115.9
N-H	Cc1nncn1C([NH])=O + [H]	111.1
C-C	[CH3] + NC(=O)n1[c]nnc1	110.7
C-N	Cc1nncn1[C]=O + [NH2]	100.5
C-H	[CH2]c1nncn1C(N)=O + [H]	92.3

CN=C(C)[SiH3]

bond	radicals formed	bond dissociation enthalpy (kcal/mol)
C-H	[CH2]C([SiH3])=NC + [H]	89.3
Si-H	CN=C(C)[SiH2] + [H]	88.7
C-H	[CH2]N=C(C)[SiH3] + [H]	85.9
C-C	CN=[C][SiH3] + [CH3]	79.2
C-Si	C[C]=NC + [SiH3]	76.8
C-N	[CH3] + CC(=[N])[SiH3]	66.7

O=C(CO)NCO

bond	radicals formed	bond dissociation enthalpy (kcal/mol)
N-H	O=C(CO)[N]CO + [H]	109.2
O-H	[O]CNC(=O)CO + [H]	107.6
O-H	[O]CC(=O)NCO + [H]	105.8
C-N	O=[C]CO + [NH]CO	99.6
C-N	[NH]C(=O)CO + [CH2]O	98.6
C-O	[CH2]NC(=O)CO + [OH]	92.8
C-H	O=C(CO)N[CH]O + [H]	92.7
C-O	[CH2]C(=O)NCO + [OH]	91.3
C-C	O=[C]NCO + [CH2]O	86.9
C-H	O=C([CH]O)NCO + [H]	84.4